Tautomeric equilibria (computed, gas phase, 298.15 K, machine-learned potential, ±1.4 kJ/mol)

tautomer A          tautomer B          ΔH (A to B) (kJ/mol)  ΔG (A to B) (kJ/mol)  B at equilibrium (%)
[N-]=[N+]=NC(O)=CS  [N-]=[N+]=NC(=O)CS  -59.8                 -62.0                 >99
[N-]=[N+]=NC(O)C=S  [N-]=[N+]=NC(=O)CS  -94.8                 -97.3                 >99
OC(=NCS)OCF         O=C(NCS)OCF         -89.8                 -89.9                 >99